## Calculated effects of one substituent (gas phase, 298.15 K, ±2 kJ/mol)

### Bond dissociation enthalpy

| substituent | molecule | product | bond dissociation enthalpy (kJ/mol) |
| --- | --- | --- | --- |
| H | CN(C)CC=N | CN(C)[CH]C=N + [H] | 329.4 |
| carbamoyl | CN(C)CC(=N)C(N)=O | CN(C)[CH]C(=N)C(N)=O + [H] | 340.8 |
| silyl | CN(C)CC(=N)[SiH3] | CN(C)[CH]C(=N)[SiH3] + [H] | 349.4 |
| methylsulfinyl | CN(C)CC(=N)S(C)=O | CN(C)[CH]C(=N)S(C)=O + [H] | 352.5 |
| 2-thienyl | CN(C)CC(=N)c1cccs1 | CN(C)[CH]C(=N)c1cccs1 + [H] | 354.0 |
| methoxy | COC(=N)CN(C)C | COC(=N)[CH]N(C)C + [H] | 366.9 |

| substituent | molecule | product | bond dissociation enthalpy (kJ/mol) |
| --- | --- | --- | --- |
| 4-nitrophenyl | O=C(O)C(CC1CC1)c1ccc([N+](=O)[O-])cc1 | O=[C]O + O=[N+]([O-])c1ccc([CH]CC2CC2)cc1 | 328.7 |
| ethynyl | C#CC(CC1CC1)C(=O)O | C#C[CH]CC1CC1 + O=[C]O | 328.7 |
| 4-methylphenyl | Cc1ccc(C(CC2CC2)C(=O)O)cc1 | Cc1ccc([CH]CC2CC2)cc1 + O=[C]O | 335.8 |
| methyl | CC(CC1CC1)C(=O)O | C[CH]CC1CC1 + O=[C]O | 383.6 |
| hydroxymethyl | O=C(O)C(CO)CC1CC1 | O=[C]O + OC[CH]CC1CC1 | 389.6 |
| H | O=C(O)CCC1CC1 | O=[C]O + [CH2]CC1CC1 | 390.8 |

### Deprotonation enthalpy

| substituent | molecule | product | deprotonation enthalpy (kJ/mol) |
| --- | --- | --- | --- |
| methylsulfonyl | CSC1CCN(S(C)(=O)=O)C(=O)C1 | CSC1[CH-]C(=O)N(S(C)(=O)=O)CC1 | 1456.1 |
| cyano | CSC1CCN(C#N)C(=O)C1 | CSC1[CH-]C(=O)N(C#N)CC1 | 1463.0 |
| carbamoyl | CSC1CCN(C(N)=O)C(=O)C1 | CSC1[CH-]C(=O)N(C(N)=O)CC1 | 1465.3 |
| acetoxy | CSC1CCN(OC(C)=O)C(=O)C1 | CSC1[CH-]C(=O)N(OC(C)=O)CC1 | 1478.9 |
| fluoro | CSC1CCN(F)C(=O)C1 | CSC1[CH-]C(=O)N(F)CC1 | 1489.6 |
| chloro | CSC1CCN(Cl)C(=O)C1 | CSC1[CH-]C(=O)N(Cl)CC1 | 1494.0 |
| phenyl | CSC1CCN(c2ccccc2)C(=O)C1 | CSC1[CH-]C(=O)N(c2ccccc2)CC1 | 1496.6 |
| vinyl | C=CN1CCC(SC)CC1=O | C=CN1CCC(SC)[CH-]C1=O | 1502.9 |
| bromo | CSC1CCN(Br)C(=O)C1 | CSC1[CH-]C(=O)N(Br)CC1 | 1503.1 |
| methylthio | CSC1CCN(SC)C(=O)C1 | CSC1[CH-]C(=O)N(SC)CC1 | 1505.8 |
| hydroxymethyl | CSC1CCN(CO)C(=O)C1 | CSC1[CH-]C(=O)N(CO)CC1 | 1511.5 |
| methoxy | CON1CCC(SC)CC1=O | CON1CCC(SC)[CH-]C1=O | 1511.7 |
| benzyl | CSC1CCN(Cc2ccccc2)C(=O)C1 | CSC1[CH-]C(=O)N(Cc2ccccc2)CC1 | 1521.3 |
| dimethylamino | CSC1CCN(N(C)C)C(=O)C1 | CSC1[CH-]C(=O)N(N(C)C)CC1 | 1523.7 |
| aminomethyl | CSC1CCN(CN)C(=O)C1 | CSC1[CH-]C(=O)N(CN)CC1 | 1525.9 |
| cyclopropyl | CSC1CCN(C2CC2)C(=O)C1 | CSC1[CH-]C(=O)N(C2CC2)CC1 | 1527.7 |
| tert-butyl | CSC1CCN(C(C)(C)C)C(=O)C1 | CSC1[CH-]C(=O)N(C(C)(C)C)CC1 | 1528.6 |
| isopropyl | CSC1CCN(C(C)C)C(=O)C1 | CSC1[CH-]C(=O)N(C(C)C)CC1 | 1532.1 |
| methyl | CSC1CCN(C)C(=O)C1 | CSC1[CH-]C(=O)N(C)CC1 | 1534.0 |
| ethyl | CCN1CCC(SC)CC1=O | CCN1CCC(SC)[CH-]C1=O | 1534.4 |